**Conformers (computed, gas phase, atoms numbered as in the SMILES, hydrogens last, machine-learned potential, ±0.4 kJ/mol)**

**C=C[C@@H](OC/C=C/CC(C)=O)C1CC1**

conformer: shape, relative energy (kJ/mol)
1: C1-C2-C3-O4 123°; C2-C3-O4-C5 -72°; C3-O4-C5-C6 179°; O4-C5-C6-C7 2°; C6-C7-C8-C9 112°, 0.0
2: C1-C2-C3-O4 121°; C2-C3-O4-C5 -73°; C3-O4-C5-C6 -81°; O4-C5-C6-C7 -8°; C6-C7-C8-C9 -115°, 0.3
3: C1-C2-C3-O4 123°; C2-C3-O4-C5 -68°; C3-O4-C5-C6 -180°; O4-C5-C6-C7 125°; C6-C7-C8-C9 115°, 0.4
4: C1-C2-C3-O4 120°; C2-C3-O4-C5 -76°; C3-O4-C5-C6 175°; O4-C5-C6-C7 120°; C6-C7-C8-C9 -115°, 0.8
5: C1-C2-C3-O4 -10°; C2-C3-O4-C5 -81°; C3-O4-C5-C6 -89°; O4-C5-C6-C7 -8°; C6-C7-C8-C9 118°, 3.0

**NC[C@H]1C=C[C@H](C2CCC2)C=C1**

1: H13-N1-C2-C3 -58°; N1-C2-C3-C4 -62°; C5-C6-C7-C8 65°, 0.0
2: H13-N1-C2-C3 -58°; N1-C2-C3-C4 -62°; C5-C6-C7-C8 -70°, 3.6
3: H13-N1-C2-C3 58°; N1-C2-C3-C4 -62°; C5-C6-C7-C8 167°, 5.2
4: H13-N1-C2-C3 58°; N1-C2-C3-C4 -62°; C5-C6-C7-C8 -73°, 5.7
5: H13-N1-C2-C3 -63°; N1-C2-C3-C4 62°; C5-C6-C7-C8 65°, 6.1

**C[C@@]1(Cl)[C@@H](C(=O)O)CCC[C@@H]([C@@](O)(F)S(N)(=O)=O)[C@H]1C(F)(F)F**

1: C2-C4-C5-O6 89°; C4-C5-O7-H28 -180°; C10-C11-C12-O13 33°; C11-C12-O13-H36 -167°; C11-C12-S15-N16 -74°; hydrogen bond O13-H···O18 2.21 Å, 0.0
2: C2-C4-C5-O6 116°; C4-C5-O7-H28 -178°; C10-C11-C12-O13 34°; C11-C12-O13-H36 -166°; C11-C12-S15-N16 -74°; hydrogen bond O13-H···O17 2.20 Å, 4.3
3: C2-C4-C5-O6 66°; C4-C5-O7-H28 -178°; C10-C11-C12-O13 50°; C11-C12-O13-H36 62°; C11-C12-S15-N16 -170°, 5.1
4: C2-C4-C5-O6 66°; C4-C5-O7-H28 -178°; C10-C11-C12-O13 48°; C11-C12-O13-H36 -169°; C11-C12-S15-N16 -73°; hydrogen bond O13-H···O17 2.22 Å, 6.5
5: C2-C4-C5-O6 116°; C4-C5-O7-H28 -178°; C10-C11-C12-O13 33°; C11-C12-O13-H36 -171°; C11-C12-S15-N16 172°, 8.3

**C[C@@]1(Cl)[C@@H](C(=O)O)CCC[C@@H]([C@](O)(F)S(N)(=O)=O)[C@@H]1C(F)(F)F**

1: C2-C4-C5-O6 66°; C4-C5-O7-H28 -179°; C10-C11-C12-O13 -180°; C11-C12-O13-H36 168°; C11-C12-S15-N16 -45°; hydrogen bond O13-H···O17 2.11 Å, 0.0
2: C2-C4-C5-O6 66°; C4-C5-O7-H28 -179°; C10-C11-C12-O13 73°; C11-C12-O13-H36 176°; C11-C12-S15-N16 179°, 2.3
3: C2-C4-C5-O6 66°; C4-C5-O7-H28 -179°; C10-C11-C12-O13 -52°; C11-C12-O13-H36 178°; C11-C12-S15-N16 -171°, 4.8
4: C2-C4-C5-O6 25°; C4-C5-O7-H28 -177°; C10-C11-C12-O13 -179°; C11-C12-O13-H36 170°; C11-C12-S15-N16 -159°, 17.0
5: C2-C4-C5-O6 98°; C4-C5-O7-H28 179°; C10-C11-C12-O13 166°; C11-C12-O13-H36 174°; C11-C12-S15-N16 -54°; hydrogen bond O13-H···O17 2.21 Å, 22.2